# Computed reaction enthalpies from bond strengths (isolated molecules, 298.15 K, bond dissociation enthalpies in kJ/mol, ±2 kJ/mol)

COCC(=O)c1cccc(CN)c1 + N (ammonia) -> COCC(N)=O + NCc1ccccc1 (aminomethylbenzene)
Broken: C-C in COCC(=O)c1cccc(CN)c1 406.4, N-H in N (ammonia) 448.6
Formed: C-N in COCC(N)=O 422.2, C-H in NCc1ccccc1 (aminomethylbenzene) 470.5
ΔH = 855.0 - 892.7 = -37.7 kJ/mol

COCC(=O)c1cccc(F)c1 + ClCl (chlorine) -> Cl (hydrogen chloride) + COCC(=O)c1cccc(F)c1Cl
Broken: H-C in COCC(=O)c1cccc(F)c1 479.0, Cl-Cl in ClCl (chlorine) 242.0
Formed: H-Cl in Cl (hydrogen chloride) 431.1, C-Cl in COCC(=O)c1cccc(F)c1Cl 387.7
ΔH = 721.0 - 818.8 = -97.8 kJ/mol

COCC(=O)c1cccc(N)c1 + CCl (chloromethane) -> CN (methylamine) + COCC(=O)c1cccc(Cl)c1
Broken: N-C in COCC(=O)c1cccc(N)c1 436.9, C-Cl in CCl (chloromethane) 349.7
Formed: N-C in CN (methylamine) 352.4, C-Cl in COCC(=O)c1cccc(Cl)c1 403.8
ΔH = 786.6 - 756.2 = 30.4 kJ/mol